# Calculated conformers (gas phase, atoms numbered as in the SMILES, hydrogens last, from a machine-learned potential, ±0.004 eV)

## C=C(/C=C/c1ccccc1)S(C)(=O)=O

conformer	shape	ΔE (eV)
1	C1-C2-C3-C4 -170°; C3-C4-C5-C6 14°; C1-C2-S11-C12 -112°	0.000
2	C1-C2-C3-C4 -37°; C3-C4-C5-C6 -11°; C1-C2-S11-C12 113°	0.021
3	C1-C2-C3-C4 39°; C3-C4-C5-C6 16°; C1-C2-S11-C12 -111°	0.023
4	C1-C2-C3-C4 38°; C3-C4-C5-C6 176°; C1-C2-S11-C12 -116°	0.026

## C=C(/C=C/c1ccccc1)[S@](C)=O

conformer	shape	ΔE (eV)
1	C1-C2-C3-C4 170°; C3-C4-C5-C6 -10°; C1-C2-S11-C12 108°	0.000
2	C1-C2-C3-C4 -37°; C3-C4-C5-C6 170°; C1-C2-S11-C12 113°	0.052
3	C1-C2-C3-C4 -40°; C3-C4-C5-C6 163°; C1-C2-S11-C12 113°	0.053
4	C1-C2-C3-C4 -170°; C3-C4-C5-C6 11°; C1-C2-S11-C12 -110°	0.071

## C=C(/C=C\c1ccccc1)[S@](C)=O

conformer	shape	ΔE (eV)
1	C1-C2-C3-C4 129°; C3-C4-C5-C6 -31°; C1-C2-S11-C12 109°	0.000
2	C1-C2-C3-C4 -45°; C3-C4-C5-C6 -41°; C1-C2-S11-C12 114°	0.014
3	C1-C2-C3-C4 161°; C3-C4-C5-C6 -51°; C1-C2-S11-C12 115°	0.015
4	C1-C2-C3-C4 155°; C3-C4-C5-C6 -49°; C1-C2-S11-C12 115°	0.016
5	C1-C2-C3-C4 -90°; C3-C4-C5-C6 31°; C1-C2-S11-C12 115°	0.029